## Computed bonds broken and formed (gas phase, 298.15 K, bond dissociation enthalpies in kJ/mol, ±1.9 kJ/mol)

CCC(C)(C)N + C -> CCC + CC(C)N; broken C-C in CCC(C)(C)N 337.0, C-H in C 438.0; formed C-C in CCC 372.4, C-H in CC(C)N 381.1; ΔH 775.0 - 753.5 = 21.5 kJ/mol

NCNC(CO)C(=O)O + [H][H] -> NCNCCO + O=CO; broken C-C in NCNC(CO)C(=O)O 357.7, H-H in [H][H] 435.4; formed C-H in NCNCCO 386.7, C-H in O=CO 411.6; ΔH 793.1 - 798.3 = -5.2 kJ/mol